Tautomeric equilibria, computed (gas phase, 298.15 K, ±0.9 kcal/mol)

tautomer A	tautomer B	ΔH (A to B) (kcal/mol)	ΔG (A to B) (kcal/mol)
C=CC1CCC(N)c2c(C#Cn3c(Cl)cnc3O)cccc21	C=CC1CCC(N)c2c(C#Cn3c(Cl)c[nH]c3=O)cccc21	-6.9	-7.9